## Calculated enthalpies of homolysis of CC(C)CC=CCC(=O)O (gas phase, 298.15 K, machine-learned potential, ±0.02 eV)

| bond | radicals formed | enthalpy of homolysis (eV) |
| --- | --- | --- |
| C-C | methyl radical ([CH3]) + C[CH]CC=CCC(=O)O | 3.855 |
| C-C | isopropyl radical (C[CH]C) + [CH2]C=CCC(=O)O | 3.202 |
| C-C | [CH2]C(C)C + [CH]=CCC(=O)O | 4.412 |
| C-C | [CH]=CCC(C)C + [CH2]C(=O)O | 4.213 |
| C-C | [CH2]C=CCC(C)C + O=[C]O | 3.377 |
| C-O | CC(C)CC=CC[C]=O + hydroxyl radical ([OH]) | 4.728 |
| C-H | [CH2]C(C)CC=CCC(=O)O + hydrogen atom ([H]) | 4.415 |
| C-H | C[C](C)CC=CCC(=O)O + hydrogen atom ([H]) | 4.221 |
| C-H | CC(C)[CH]C=CCC(=O)O + hydrogen atom ([H]) | 3.759 |
| C-H | CC(C)C[C]=CCC(=O)O + hydrogen atom ([H]) | 4.694 |
| C-H | CC(C)CC=[C]CC(=O)O + hydrogen atom ([H]) | 4.786 |
| C-H | CC(C)CC=C[CH]C(=O)O + hydrogen atom ([H]) | 3.499 |
| O-H | CC(C)CC=CCC([O])=O + hydrogen atom ([H]) | 4.734 |